# Effects of one substituent, calculated (isolated molecules)

## Length of the C-C bond

substituent,molecule,length of the C-C bond (Å)
cyclopropyl,O=C(NC[N+](=O)[O-])c1cccc(C2CC2)c1,1.489
ethyl,CCc1cccc(C(=O)NC[N+](=O)[O-])c1,1.489
H,O=C(NC[N+](=O)[O-])c1ccccc1,1.489
methoxy,COc1cccc(C(=O)NC[N+](=O)[O-])c1,1.489
dimethylamino,CN(C)c1cccc(C(=O)NC[N+](=O)[O-])c1,1.489
aminomethyl,NCc1cccc(C(=O)NC[N+](=O)[O-])c1,1.489
hydroxy,O=C(NC[N+](=O)[O-])c1cccc(O)c1,1.490
methylthio,CSc1cccc(C(=O)NC[N+](=O)[O-])c1,1.490
acetoxy,CC(=O)Oc1cccc(C(=O)NC[N+](=O)[O-])c1,1.490
hydroxymethyl,O=C(NC[N+](=O)[O-])c1cccc(CO)c1,1.490
ethynyl,C#Cc1cccc(C(=O)NC[N+](=O)[O-])c1,1.490
methoxycarbonyl,COC(=O)c1cccc(C(=O)NC[N+](=O)[O-])c1,1.491
chloro,O=C(NC[N+](=O)[O-])c1cccc(Cl)c1,1.491
carboxy,O=C(O)c1cccc(C(=O)NC[N+](=O)[O-])c1,1.491
trifluoromethyl,O=C(NC[N+](=O)[O-])c1cccc(C(F)(F)F)c1,1.491
fluoro,O=C(NC[N+](=O)[O-])c1cccc(F)c1,1.491
methylsulfonyl,CS(=O)(=O)c1cccc(C(=O)NC[N+](=O)[O-])c1,1.491
formyl,O=Cc1cccc(C(=O)NC[N+](=O)[O-])c1,1.492
acetamido,CC(=O)Nc1cccc(C(=O)NC[N+](=O)[O-])c1,1.492
cyano,N#Cc1cccc(C(=O)NC[N+](=O)[O-])c1,1.492

## Length of the C=O bond

substituent,molecule,length of the C=O bond (Å)
nitro,C#CCC(=O)C[N+](=O)[O-],1.205
trifluoromethyl,C#CCC(=O)CC(F)(F)F,1.205
carboxy,C#CCC(=O)CC(=O)O,1.206
formyl,C#CCC(=O)CC=O,1.207
vinyl,C#CCC(=O)CC=C,1.208
dimethylamino,C#CCC(=O)CN(C)C,1.208
methylsulfonyl,C#CCC(=O)CS(C)(=O)=O,1.208
carboxymethyl,C#CCC(=O)CCC(=O)O,1.208
H,C#CCC(C)=O,1.208
benzyl,C#CCC(=O)CCc1ccccc1,1.209
cyclopropyl,C#CCC(=O)CC1CC1,1.209
methylthio,C#CCC(=O)CSC,1.210
aminomethyl,C#CCC(=O)CCN,1.210

substituent,molecule,length of the C=O bond (Å)
propynyl,CC#CCC(=O)Oc1ccccc1,1.194
carboxy,O=C(O)CC(=O)Oc1ccccc1,1.196
formyl,O=CCC(=O)Oc1ccccc1,1.196
acetyl,CC(=O)CC(=O)Oc1ccccc1,1.197
isopropenyl,C=C(C)CC(=O)Oc1ccccc1,1.197
vinyl,C=CCC(=O)Oc1ccccc1,1.197
4-chlorophenyl,O=C(Cc1ccc(Cl)cc1)Oc1ccccc1,1.198
phenyl,O=C(Cc1ccccc1)Oc1ccccc1,1.198
difluoromethyl,O=C(CC(F)F)Oc1ccccc1,1.198
4-aminophenyl,Nc1ccc(CC(=O)Oc2ccccc2)cc1,1.198
cyclobutyl,O=C(CC1CCC1)Oc1ccccc1,1.199
isopropyl,CC(C)CC(=O)Oc1ccccc1,1.199
propargyl,C#CCCC(=O)Oc1ccccc1,1.199
silyl,O=C(C[SiH3])Oc1ccccc1,1.199
benzyl,O=C(CCc1ccccc1)Oc1ccccc1,1.200
aminomethyl,NCCC(=O)Oc1ccccc1,1.201
methylthio,CSCC(=O)Oc1ccccc1,1.201
hydroxy,O=C(CO)Oc1ccccc1,1.201
hydroxymethyl,O=C(CCO)Oc1ccccc1,1.203
dihydroxyboryl,O=C(CB(O)O)Oc1ccccc1,1.208